## Calculated electron affinities of radicals (isolated molecules, 298.15 K, ±2 kJ/mol)

| radical | anion | electron affinity (kJ/mol) |
| --- | --- | --- |
| [CH2]C(=O)NC(C)CC1CC1 | [CH2-]C(=O)NC(C)CC1CC1 | 154.7 |
| CC([NH])(C#N)c1ccc(N)cc1 | CC([NH-])(C#N)c1ccc(N)cc1 | 174.4 |
| CC(N)(C#N)c1ccc([NH])cc1 | CC(N)(C#N)c1ccc([NH-])cc1 | 189.5 |
| CC(=O)Oc1cc([NH])cc(OC(C)=O)c1 | CC(=O)Oc1cc([NH-])cc(OC(C)=O)c1 | 219.4 |
| [CH2]C(=O)Oc1cc(N)cc(OC(C)=O)c1 | [CH2-]C(=O)Oc1cc(N)cc(OC(C)=O)c1 | 228.6 |
| CC(=O)[N]C(C)CC1CC1 | CC(=O)[N-]C(C)CC1CC1 | 260.7 |